Computed geometry and vibrations (gas phase, Å, at the energy minimum)

C1CC[C@@H]2CCCC[C@H]3COC[C@@H]3[C@@H]2CC1, C15H26O

Frequencies (harmonic, cm-1): 77, 97, 109, 121, 163, 196, 224, 236, 271, 279, 307, 326, 337, 359, 368, 385, 435, 440, 507, 526, 573, 596, 694, 706, 742, 774, 784, 812, 825, 857, 867, 893, 913, 928, 945, 962, 976, 980, 997, 1005, 1022, 1038, 1050, 1062, 1085, 1098, 1107, 1119, 1129, 1141, 1147, 1152, 1166, 1184, 1204, 1223, 1234, 1240, 1250, 1268, 1284, 1289, 1292, 1299, 1314, 1326, 1329, 1336, 1343, 1350, 1363, 1368, 1374, 1381, 1389, 1392, 1396, 1401, 1402, 1405, 1407, 1419, 1429, 1484, 1487, 1491, 1493, 1495, 1504, 1505, 1508, 1508, 1516, 1528, 2989, 2992, 2995, 3006, 3009, 3011, 3012, 3013, 3016, 3028, 3029, 3032, 3034, 3047, 3050, 3055, 3058, 3062, 3066, 3070, 3073, 3076, 3078, 3096, 3104, 3111
Zero-point energy: 246.5 kcal/mol
Entropy at 298.15 K (vibrations below 60 cm^-1 counted as 60): 484.2 J/(mol K)
Rotational constants (GHz): 0.752, 0.438, 0.310

42
C1CC[C@@H]2CCCC[C@H]3COC[C@@H]3[C@@H]2CC1 C15H26O
C -0.1125 -1.6971 0.4216
H -1.1868 0.5664 1.5969
H 0.7916 0.6015 1.7287
C 1.7863 -3.0986 -0.5997
C 0.2987 -2.9994 -0.2650
H -0.2895 -3.1014 -1.1819
H 2.4206 1.0205 1.3205
H 1.3694 0.9854 -1.1930
H 0.0342 -3.8498 0.3671
C -1.7186 1.0165 0.7602
C -1.2745 0.3735 -0.5726
H 0.5139 -1.5338 1.3029
C -0.0180 -0.4995 -0.5408
C 2.4158 -1.8964 -1.3099
O -3.6160 0.3635 -0.4840
C -3.2041 0.6333 0.8475
C -2.5339 -0.3605 -1.0446
C -1.5244 2.5362 0.7729
H -0.1327 2.8057 -0.8484
H -2.5541 -1.3974 -0.6869
H -0.2256 4.1426 0.2542
H -3.8352 1.4282 1.2409
C -0.2016 3.0510 0.2127
H 3.3753 -0.0536 -0.7149
H 1.9095 3.0946 0.4210
C 1.3909 1.0929 0.9614
C 1.2946 0.2869 -0.3514
H 0.0411 -0.9210 -1.5503
H 1.9456 -3.9949 -1.2031
H 3.4274 -2.1850 -1.6022
H 1.8877 -1.6721 -2.2403
H 1.0637 2.9639 1.9429
C 1.0722 2.5926 0.9138
H -1.0998 1.1711 -1.2966
H -2.3320 2.9771 0.1806
H -2.6510 -0.3619 -2.1261
H 2.7386 -1.0044 0.5965
H -1.1314 -1.8047 0.7980
H -3.3390 -0.2645 1.4621
H 2.3421 -3.2533 0.3305
H -1.6532 2.9028 1.7954
C 2.5148 -0.6567 -0.4167

C1CC[C@@H]2CCCC[C@@H]3NCN[C@@H]3[C@@H]2SC1, C13H24N2S

Frequencies (harmonic, cm-1): 63, 86, 107, 122, 167, 176, 213, 236, 244, 261, 265, 283, 312, 359, 365, 401, 438, 450, 490, 523, 564, 577, 657, 678, 698, 727, 764, 793, 805, 824, 832, 862, 890, 907, 921, 925, 954, 970, 983, 1004, 1023, 1036, 1051, 1057, 1070, 1097, 1101, 1113, 1124, 1136, 1140, 1149, 1161, 1190, 1199, 1219, 1230, 1236, 1251, 1263, 1284, 1298, 1298, 1312, 1320, 1325, 1333, 1342, 1364, 1370, 1371, 1379, 1382, 1384, 1393, 1398, 1399, 1410, 1422, 1471, 1483, 1491, 1492, 1495, 1503, 1506, 1511, 1514, 1517, 1518, 2980, 2996, 3022, 3023, 3028, 3029, 3029, 3038, 3045, 3046, 3048, 3054, 3059, 3064, 3066, 3071, 3071, 3080, 3088, 3096, 3106, 3126, 3466, 3473
Zero-point energy: 230.3 kcal/mol
Entropy at 298.15 K (vibrations below 60 cm^-1 counted as 60): 494.2 J/(mol K)
Rotational constants (GHz): 0.675, 0.436, 0.326

40
C1CC[C@@H]2CCCC[C@@H]3NCN[C@@H]3[C@@H]2SC1 C13H24N2S
H 0.6820 -2.9045 -1.0708
H 1.3573 0.9313 0.5358
H 3.6410 0.1925 -0.1900
H -2.6926 -2.6801 -0.6643
H -2.5900 1.8503 0.5197
C -1.7502 2.1010 2.3367
H 2.6648 -1.7610 -1.4405
H -1.9562 1.7502 3.3495
H -2.0784 -0.3238 -0.8137
H 3.9193 0.1439 -1.9105
H -0.1073 2.3795 1.2213
C -1.9732 0.0888 1.3009
N -0.3699 1.7590 1.9807
H -0.8020 -3.7056 0.4422
S -0.1732 1.3189 -1.2095
C -2.5108 -0.6957 0.1158
N -2.6353 1.3905 1.4255
H -1.9055 3.1763 2.2985
H 1.1501 2.9487 -2.2996
C 2.1206 -0.8199 -1.3354
H -0.4958 -2.2917 1.4066
C 3.1453 0.3023 -1.1578
C 0.5024 0.3528 0.1845
H 2.5189 2.2291 -0.3262
C 0.0910 -2.0798 -0.6672
H 0.0065 -0.2994 2.1271
C -0.8466 -2.6159 0.4244
C 2.6302 1.7526 -1.3005
H -0.4895 -1.6900 -1.5086
C 1.0828 -1.0055 -0.2241
C -0.4318 0.3966 1.4074
H 1.6045 -1.3780 0.6679
C 1.3319 1.8984 -2.0777
H -3.5826 -0.4957 0.0621
H 1.5868 -0.6791 -2.2795
H -2.2286 -0.4647 2.2118
H 3.3852 2.3396 -1.8268
H 1.3939 1.3635 -3.0247
H -2.8940 -2.5756 1.0733
C -2.3012 -2.1997 0.2356

C1CC[C@@H]2CCCC[C@@H]3NCN[C@@H]3[C@H]2SC1, C13H24N2S

Frequencies (harmonic, cm-1): 68, 80, 110, 112, 155, 166, 205, 218, 226, 240, 258, 293, 313, 353, 363, 390, 410, 447, 475, 497, 527, 557, 677, 684, 696, 759, 773, 787, 790, 828, 834, 848, 861, 880, 911, 930, 942, 977, 978, 995, 1011, 1026, 1047, 1057, 1068, 1099, 1104, 1121, 1122, 1134, 1138, 1145, 1167, 1180, 1191, 1221, 1228, 1248, 1259, 1264, 1274, 1285, 1301, 1305, 1311, 1329, 1337, 1342, 1359, 1372, 1380, 1384, 1390, 1390, 1395, 1396, 1398, 1407, 1409, 1459, 1469, 1474, 1479, 1487, 1487, 1494, 1496, 1497, 1522, 1543, 2968, 2994, 3009, 3012, 3018, 3022, 3027, 3029, 3038, 3040, 3048, 3056, 3061, 3063, 3068, 3069, 3076, 3078, 3081, 3087, 3093, 3102, 3525, 3536
Zero-point energy: 229.8 kcal/mol
Entropy at 298.15 K (vibrations below 60 cm^-1 counted as 60): 499.8 J/(mol K)
Rotational constants (GHz): 0.652, 0.425, 0.316

40
C1CC[C@@H]2CCCC[C@@H]3NCN[C@@H]3[C@H]2SC1 C13H24N2S
H 3.9322 -1.4942 0.8838
C -2.4343 -1.6090 -0.0708
H 0.5572 1.7239 -2.1024
C 0.0311 -1.2166 0.6327
H 2.6609 1.2368 0.3190
H -1.8641 1.0679 0.8806
H -0.0940 4.1644 -0.8531
C 0.0358 1.1362 -0.2200
H -3.5630 -0.8860 -1.7394
C -2.3698 0.7807 -1.1988
H -1.3329 3.2347 0.6990
H -0.9610 3.3497 -2.1568
H -2.7720 -1.0488 0.8061
H -1.1704 -2.9451 1.0124
C -2.5598 -0.7449 -1.3344
C 3.1252 0.2920 0.0316
S 2.0947 -0.4799 -1.2324
C -0.5324 3.2162 -1.1625
C 2.1925 -1.0154 2.0416
H -0.7104 -2.7636 -0.6675
H -0.1534 -0.5929 -1.4319
H -2.0305 1.1777 -2.1596
C 0.4227 -0.2946 -0.5565
H -3.3465 1.2345 -1.0283
H 1.7115 -2.5772 0.6161
H 0.7392 -2.5898 2.0742
H -1.8919 -1.1509 -2.0963
H -0.4131 -0.5688 1.3979
H 4.1055 -0.0642 1.8879
C 3.4134 -0.5969 1.2293
C 1.1894 -1.9328 1.3266
C -1.0533 -2.2093 0.2130
H 4.0531 0.5383 -0.4852
H 0.4714 1.3821 0.7579
H 2.5582 -1.5336 2.9297
C -1.4863 1.3717 -0.0956
H -3.1279 -2.4454 -0.1719
N -1.5730 2.8367 -0.1996
H 1.6720 -0.1242 2.4080
N 0.4741 2.1404 -1.1845